**Computed electron affinities of radicals (isolated molecules, 298.15 K, ±2 kJ/mol)**

radical,anion,electron affinity (kJ/mol)
CN(C)COC(=O)[C](N)F,CN(C)COC(=O)[C-](N)F,114
[CH2]C(=O)OC(C=C)N(C)C,C=CC(OC([CH2-])=O)N(C)C,186
N#C[CH]c1c2cc(C(F)(F)F)ccc2nc2ccnnc12,N#C[CH-]c1c2cc(C(F)(F)F)ccc2nc2ccnnc12,335